**Vibrations, calculated (isolated molecules, harmonic)**

FC(F)(F)[C@@H]1N[C@@H]1c1ccc(Cl)cc1, C9H7ClF3N

Vibrational wavenumbers, cm⁻¹: 31, 35, 53, 122, 149, 213, 237, 298, 312, 362, 412, 417, 465, 501, 530, 532, 612, 635, 649, 692, 743, 784, 819, 844, 864, 937, 951, 954, 968, 991, 1036, 1088, 1119, 1121, 1156, 1176, 1192, 1193, 1209, 1232, 1264, 1312, 1328, 1338, 1422, 1445, 1507, 1538, 1622, 1651, 3133, 3168, 3178, 3204, 3214, 3218, 3544
Zero-point energy: 4.012 eV
Entropy at 298.15 K (vibrations below 60 cm^-1 counted as 60): 457.7 J/(mol K)
Rotational constants (GHz): 1.390, 0.299, 0.287

O=S(=O)(Nc1cncnc1)[C@@H]1CCC[C@@H]2SCC[C@@H]21, C12H17N3O2S2

Vibrational wavenumbers, cm⁻¹: 21, 29, 34, 75, 112, 127, 135, 175, 180, 217, 252, 267, 283, 309, 328, 341, 352, 415, 418, 464, 491, 505, 513, 533, 574, 606, 629, 641, 674, 704, 739, 757, 780, 819, 842, 850, 885, 903, 910, 925, 932, 964, 980, 986, 1006, 1013, 1028, 1056, 1058, 1094, 1112, 1137, 1140, 1153, 1176, 1191, 1193, 1197, 1212, 1223, 1248, 1277, 1281, 1283, 1307, 1324, 1330, 1343, 1347, 1353, 1376, 1381, 1384, 1394, 1410, 1431, 1455, 1483, 1493, 1495, 1496, 1504, 1510, 1607, 1627, 3024, 3026, 3041, 3044, 3053, 3061, 3069, 3072, 3085, 3094, 3098, 3118, 3134, 3146, 3202, 3210, 3576
Zero-point energy: 7.988 eV
Entropy at 298.15 K (vibrations below 60 cm^-1 counted as 60): 548.8 J/(mol K)
Rotational constants (GHz): 0.592, 0.195, 0.181

O=S(=O)(Nc1cncnc1)[C@@H]1CCC[C@@H]2SCC[C@H]21, C12H17N3O2S2

Vibrational wavenumbers, cm⁻¹: 20, 25, 38, 70, 113, 123, 152, 159, 177, 212, 268, 273, 284, 313, 327, 342, 351, 415, 434, 447, 477, 497, 510, 532, 541, 564, 618, 632, 672, 701, 739, 768, 802, 842, 847, 856, 879, 903, 905, 923, 961, 976, 979, 1000, 1003, 1005, 1055, 1065, 1075, 1098, 1110, 1136, 1140, 1150, 1178, 1186, 1196, 1199, 1212, 1222, 1254, 1268, 1280, 1284, 1303, 1316, 1327, 1343, 1348, 1364, 1375, 1384, 1389, 1394, 1398, 1434, 1456, 1491, 1493, 1494, 1496, 1505, 1506, 1607, 1626, 3009, 3024, 3031, 3037, 3040, 3044, 3051, 3074, 3087, 3091, 3097, 3124, 3135, 3144, 3202, 3213, 3573
Zero-point energy: 7.985 eV
Entropy at 298.15 K (vibrations below 60 cm^-1 counted as 60): 549.7 J/(mol K)
Rotational constants (GHz): 0.584, 0.194, 0.180